Relaxed molecules, calculated positions (bohr). Atoms in the order of the SMILES, hydrogens last

O=C[C@@H](C[C@@H]1CO1)C1CCC1

Bonds of each atom but hydrogen, with their lengths:
O1: C2 2.282
C2: O1 2.282, C3 2.849, H12 2.088
C3: C2 2.849, C4 2.879, C8 2.885, H13 2.073
C4: C3 2.879, C5 2.836, H14 2.061, H15 2.064
C5: C4 2.836, C6 2.761, O7 2.707, H16 2.049
C6: C5 2.761, O7 2.706, H17 2.044, H18 2.047
O7: C5 2.707, C6 2.706
C8: C3 2.885, C9 2.927, C11 2.927, H19 2.067
C9: C8 2.927, C10 2.915, H20 2.061, H21 2.057
C10: C9 2.915, C11 2.915, H22 2.057, H23 2.054
C11: C8 2.927, C10 2.915, H24 2.057, H25 2.061

Double bond: O1=C2

{"atoms": ["O", "C", "C", "C", "C", "C", "O", "C", "C", "C", "C", "H", "H", "H", "H", "H", "H", "H", "H", "H", "H", "H", "H", "H", "H"],
 "positions": [[-4.288, 0.932, 4.489], [-3.976, 0.59, 2.254], [-1.458, 0.725, 0.927], [0.618, 1.56, 2.738], [3.04, 2.195, 1.407], [4.43, 4.513, 1.97], [2.919, 4.319, -0.267], [-0.984, -1.812, -0.362], [-2.914, -2.755, -2.35], [-0.683, -3.85, -3.873], [1.079, -2.034, -2.426], [-5.597, 0.104, 1.031], [-1.662, 2.147, -0.568], [-0.036, 3.216, 3.776], [0.962, 0.081, 4.136], [4.114, 0.629, 0.638], [6.445, 4.602, 1.639], [3.691, 5.785, 3.393], [-0.696, -3.271, 1.074], [-3.771, -1.162, -3.338], [-4.397, -4.039, -1.731], [-0.318, -5.807, -3.357], [-0.753, -3.695, -5.92], [2.931, -2.736, -1.87], [1.307, -0.241, -3.417]]}

FCC=S

Bonds of each atom but hydrogen, with their lengths:
F1: C2 2.612
C2: F1 2.612, C3 2.828, H5 2.056, H6 2.063
C3: C2 2.828, S4 3.043, H7 2.055
S4: C3 3.043

Double bond: C3=S4

{"atoms": ["F", "C", "C", "S", "H", "H", "H"],
 "positions": [[0.504, 2.598, 1.918], [-0.763, 0.901, 0.389], [0.995, -1.148, -0.454], [0.393, -3.037, -2.763], [-1.537, 1.91, -1.226], [-2.309, 0.083, 1.483], [2.719, -1.31, 0.653]]}